Isomers (computed, isolated molecules, 298.15 K, ±0.8 kJ/mol)

**C5H8F3NO**

isomer	relative enthalpy (kJ/mol)
N[C@H]1CO[C@@H](C(F)(F)F)C1	1
N[C@H]1CO[C@H](C(F)(F)F)C1	0

**C7H7ClN4O3**

isomer	relative enthalpy (kJ/mol)
NNc1ccnc(/C(=N/O)C(=O)O)c1Cl	13
NNc1ccnc(/C(=N\O)C(=O)O)c1Cl	0

**C5H11FN2**

isomer	relative enthalpy (kJ/mol)
CN(C)C/C=N\CF	17
CN(C)C/C=N/CF	0